**Bond strengths (calculated, gas phase, 298.15 K, ±0.5 kcal/mol)**

O=C(Cc1ccco1)OCO:

| bond | radicals formed | bond dissociation enthalpy (kcal/mol) |
| --- | --- | --- |
| C-H | O=C(Cc1c[c]co1)OCO + [H] | 120.0 |
| C-H | O=C(Cc1[c]cco1)OCO + [H] | 120.0 |
| C-H | O=C(Cc1cc[c]o1)OCO + [H] | 120.0 |
| O-H | [O]COC(=O)Cc1ccco1 + [H] | 107.4 |
| C-C | [CH2]C(=O)OCO + [c]1ccco1 | 106.6 |
| C-O | [CH2]OC(=O)Cc1ccco1 + [OH] | 100.8 |
| C-O | O=[C]Cc1ccco1 + [O]CO | 99.3 |
| C-H | O=C(Cc1ccco1)O[CH]O + [H] | 98.2 |
| C-O | [O]C(=O)Cc1ccco1 + [CH2]O | 92.9 |
| C-H | O=C([CH]c1ccco1)OCO + [H] | 78.8 |
| C-C | O=[C]OCO + [CH2]c1ccco1 | 77.6 |

O=C(Cc1ccco1)OCOC(F)(F)F:

| bond | radicals formed | bond dissociation enthalpy (kcal/mol) |
| --- | --- | --- |
| C-F | O=C(Cc1ccco1)OCO[C](F)F + [F] | 127.8 |
| C-H | O=C(Cc1cc[c]o1)OCOC(F)(F)F + [H] | 120.1 |
| C-H | O=C(Cc1c[c]co1)OCOC(F)(F)F + [H] | 120.1 |
| C-H | O=C(Cc1[c]cco1)OCOC(F)(F)F + [H] | 120.1 |
| C-C | [CH2]C(=O)OCOC(F)(F)F + [c]1ccco1 | 106.6 |
| C-H | O=C(Cc1ccco1)O[CH]OC(F)(F)F + [H] | 101.9 |
| C-O | [O]COC(=O)Cc1ccco1 + F[C](F)F | 100.7 |
| C-O | [CH2]OC(=O)Cc1ccco1 + [O]C(F)(F)F | 99.0 |
| C-O | O=[C]Cc1ccco1 + [O]COC(F)(F)F | 96.9 |
| C-O | [O]C(=O)Cc1ccco1 + [CH2]OC(F)(F)F | 90.4 |
| C-H | O=C([CH]c1ccco1)OCOC(F)(F)F + [H] | 79.8 |
| C-C | O=[C]OCOC(F)(F)F + [CH2]c1ccco1 | 77.5 |

O=C(Cc1cccs1)OCCCl:

| bond | radicals formed | bond dissociation enthalpy (kcal/mol) |
| --- | --- | --- |
| C-H | O=C(Cc1cc[c]s1)OCCCl + [H] | 117.7 |
| C-H | O=C(Cc1[c]ccs1)OCCCl + [H] | 115.9 |
| C-H | O=C(Cc1c[c]cs1)OCCCl + [H] | 115.5 |
| C-C | [CH2]C(=O)OCCCl + [c]1cccs1 | 103.0 |
| C-O | O=[C]Cc1cccs1 + [O]CCCl | 99.7 |
| C-H | O=C(Cc1cccs1)OC[CH]Cl + [H] | 97.8 |
| C-H | O=C(Cc1cccs1)O[CH]CCl + [H] | 96.9 |
| C-O | [O]C(=O)Cc1cccs1 + [CH2]CCl | 88.3 |
| C-C | [CH2]OC(=O)Cc1cccs1 + [CH2]Cl | 88.2 |
| C-Cl | [CH2]COC(=O)Cc1cccs1 + [Cl] | 84.8 |
| C-H | O=C([CH]c1cccs1)OCCCl + [H] | 80.2 |
| C-C | O=[C]OCCCl + [CH2]c1cccs1 | 78.1 |